## Conformers (calculated, gas phase, atoms numbered as in the SMILES, hydrogens last, ±0.4 kJ/mol)

### Cc1ccccc1O[C@@H]1CC[C@@H]2SCCC[C@@]2(Cl)[C@@H]1Cl

conformer: shape | ΔE (kJ/mol)
1: C6-C7-O8-C9 5°; C7-O8-C9-C10 -84° | 0.0
2: C6-C7-O8-C9 -18°; C7-O8-C9-C10 -127° | 6.0
3: C6-C7-O8-C9 -9°; C7-O8-C9-C10 -132° | 6.2
4: C6-C7-O8-C9 15°; C7-O8-C9-C10 -168° | 7.0
5: C6-C7-O8-C9 25°; C7-O8-C9-C10 -173° | 18.0

### Cc1ccccc1O[C@@H]1CC[C@@H]2SCCC[C@@]2(Cl)[C@H]1Cl

1: C6-C7-O8-C9 9°; C7-O8-C9-C10 -167°; O8 on C9 axial; S13 on C12 equatorial; C16 on C17 equatorial; Cl18 on C17 axial; Cl20 on C19 axial; C11 on C12 equatorial; Cl18 on C17 axial; C19 on C17 equatorial | 0.0
2: C6-C7-O8-C9 -4°; C7-O8-C9-C10 -77°; O8 on C9 axial; S13 on C12 equatorial; C16 on C17 equatorial; Cl18 on C17 axial; Cl20 on C19 axial; C11 on C12 equatorial; Cl18 on C17 axial; C19 on C17 equatorial | 6.5
3: C6-C7-O8-C9 -104°; C7-O8-C9-C10 -154°; O8 on C9 axial; S13 on C12 equatorial; C16 on C17 equatorial; Cl18 on C17 axial; Cl20 on C19 axial; C11 on C12 equatorial; Cl18 on C17 axial; C19 on C17 equatorial | 12.3
4: C6-C7-O8-C9 8°; C7-O8-C9-C10 -167° | 26.3
5: C6-C7-O8-C9 -55°; C7-O8-C9-C10 -74° | 29.2

### Cc1ccccc1O[C@@H]1CC[C@@H]2SCCC[C@]2(Cl)[C@H]1Cl

1: C6-C7-O8-C9 5°; C7-O8-C9-C10 -81° | 0.0
2: C6-C7-O8-C9 -57°; C7-O8-C9-C10 -76° | 5.7
3: C6-C7-O8-C9 109°; C7-O8-C9-C10 -69° | 9.0
4: C6-C7-O8-C9 0°; C7-O8-C9-C10 -162° | 13.2

### Cc1ccccc1O[C@@H]1CC[C@H]2SCCC[C@@]2(Cl)[C@@H]1Cl

1: C6-C7-O8-C9 -53°; C7-O8-C9-C10 -97°; O8 on C9 axial; S13 on C12 axial; C16 on C17 equatorial; Cl18 on C17 axial; Cl20 on C19 equatorial; C11 on C12 equatorial; Cl18 on C17 equatorial; C19 on C17 axial | 0.0
2: C6-C7-O8-C9 -20°; C7-O8-C9-C10 -125°; O8 on C9 axial; S13 on C12 axial; C16 on C17 equatorial; Cl18 on C17 axial; Cl20 on C19 equatorial; C11 on C12 equatorial; Cl18 on C17 equatorial; C19 on C17 axial | 0.4
3: C6-C7-O8-C9 -16°; C7-O8-C9-C10 -129° | 15.4
4: C6-C7-O8-C9 16°; C7-O8-C9-C10 -168° | 19.9

### Cc1ccccc1OCc1ccccc1

1: C6-C7-O8-C9 -2°; C7-O8-C9-C10 74°; O8-C9-C10-C11 26° | 0.0
2: C6-C7-O8-C9 1°; C7-O8-C9-C10 178°; O8-C9-C10-C11 128° | 1.7
3: C6-C7-O8-C9 1°; C7-O8-C9-C10 179°; O8-C9-C10-C11 -91° | 1.8
4: C6-C7-O8-C9 3°; C7-O8-C9-C10 175°; O8-C9-C10-C11 108° | 1.8

### Cc1ccccc1Oc1sncc1C(=O)Oc1nncs1

1: C6-C7-O8-C9 89°; C7-O8-C9-S10 -7°; C12-C13-C14-O15 -5°; C13-C14-O16-C17 -178°; C14-O16-C17-N18 177° | 0.0
2: C6-C7-O8-C9 35°; C7-O8-C9-S10 -130°; C12-C13-C14-O15 21°; C13-C14-O16-C17 -174°; C14-O16-C17-N18 -179° | 0.6
3: C6-C7-O8-C9 -94°; C7-O8-C9-S10 7°; C12-C13-C14-O15 -179°; C13-C14-O16-C17 -177°; C14-O16-C17-N18 106° | 9.2